## Calculated interaction energies of C[C@@H](F)CCO and pyridine (c1ccncc1), H···N (isolated molecules, molecules kept rigid in the shapes that they have in contact, zero with the same shapes far apart, ±0.004 eV)

{"distance_angstrom": 1.52, "energy_ev": -0.135}
{"distance_angstrom": 1.72, "energy_ev": -0.350}
{"distance_angstrom": 1.92, "energy_ev": -0.397}
{"distance_angstrom": 2.12, "energy_ev": -0.372}
{"distance_angstrom": 2.32, "energy_ev": -0.321}
{"distance_angstrom": 2.62, "energy_ev": -0.241}
{"distance_angstrom": 2.92, "energy_ev": -0.175}
{"distance_angstrom": 3.42, "energy_ev": -0.101}
{"distance_angstrom": 3.92, "energy_ev": -0.058}
{"distance_angstrom": 4.92, "energy_ev": -0.022}
{"distance_angstrom": 5.92, "energy_ev": -0.009}
{"distance_angstrom": 7.92, "energy_ev": -0.002}